# Computed geometry of Cl[C@@H]1CCC[C@@H](Br)O1, C5H8BrClO (isolated molecules, Å, at the energy minimum)

Rotational constants (GHz): 1.941, 0.714, 0.593

16
Cl[C@@H]1CCC[C@@H](Br)O1 C5H8BrClO
Cl -0.4540 -0.6309 3.0684
H -1.6157 1.9029 -0.4962
C 0.2023 0.8535 -1.0930
H 1.5574 0.1627 1.2215
O -1.0655 0.6849 0.9693
C 0.9196 -0.4465 -0.7592
Br -2.4288 -0.2998 -1.2766
H 1.3970 -1.5856 1.0343
H 1.9283 -0.4365 -1.1686
C -0.4424 -0.5430 1.3020
H 0.3907 -1.2844 -1.2163
C 0.9639 -0.6262 0.7560
H -1.0644 -1.3635 0.9440
H 0.0561 0.9744 -2.1641
H 0.7921 1.7006 -0.7324
C -1.1367 0.9375 -0.3893